Proton affinities (calculated, gas phase, 298.15 K, machine-learned potential, ±2 kJ/mol)

**C1CCC2OCCC2C1**

ion formed	atom	proton affinity (kJ/mol)
C1CCC2[OH+]CCC2C1	O	850.8

**C1CCC2OCNC2SC1**

ion formed	atom	proton affinity (kJ/mol)
C1CCC2OC[NH2+]C2SC1	N	923.2
C1CCC2OCNC2[SH+]C1	S	861.8